Computed enthalpies of isomers (isolated molecules, 298.15 K)

C9H9N3 (±0.02 eV)

| isomer | ΔH relative to the lowest isomer listed (eV) |
| --- | --- |
| Nc1cc(-c2ccccc2)n[nH]1 | 0.310 |
| C=C(N)c1ccc2[nH]cnc2c1 | 0.000 |

C6H8OS2 (±0.018 eV)

| isomer | ΔH relative to the lowest isomer listed (eV) |
| --- | --- |
| C#CCCOC(=S)CS | 1.842 |
| CC#CCC(=S)OCS | 1.738 |
| C#CCCSSCC=O | 1.623 |
| C#CCSSCC(C)=O | 1.366 |
| C#CCCSC(=O)CS | 1.283 |
| CC#CCC(=O)SCS | 1.196 |
| C=C/C=C(\SC)C(=O)S | 0.512 |
| C[S@](=O)Cc1cccs1 | 0.470 |
| C=C/C=C(\S)C(=O)SC | 0.349 |
| CSSCc1ccco1 | 0.102 |
| CSc1ccc(CO)s1 | 0.072 |
| OCSCc1cccs1 | 0.000 |

C7H11ClOS (±0.02 eV)

| isomer | ΔH relative to the lowest isomer listed (eV) |
| --- | --- |
| CC#CCC[C@H](Cl)[S@@](C)=O | 2.320 |
| C[S@](=O)/C(=C/CCl)C1CC1 | 2.242 |
| C=C(C)CSC(=O)CCCl | 0.353 |
| CS[C@H]1CCC(=O)[C@H](Cl)C1 | 0.000 |

C8H10OS (±0.02 eV)

| isomer | ΔH relative to the lowest isomer listed (eV) |
| --- | --- |
| C#CC/C=C/C=C/[S@](C)=O | 2.047 |
| CSc1ccc(C2CC2)o1 | 0.000 |

C12H16O2S (±0.03 eV)

| isomer | ΔH relative to the lowest isomer listed (eV) |
| --- | --- |
| C=C[C@H]1CC[C@@H]1COc1cc(OC)cs1 | 2.256 |
| COCCSC(=O)CCc1ccccc1 | 0.000 |

C14H18N2O2 (±0.012 eV)

| isomer | ΔH relative to the lowest isomer listed (eV) |
| --- | --- |
| O=C(N[C@H]1CCO[C@@H]2CC[C@H]2C1)c1ccccn1 | 0.116 |
| O=C(N[C@H]1CCO[C@H]2CC[C@@H]2C1)c1ccccn1 | 0.104 |
| O=C(N[C@H]1CCO[C@@H]2CC[C@@H]2C1)c1ccccn1 | 0.073 |
| O=C(N[C@H]1CCO[C@H]2CC[C@H]2C1)c1ccccn1 | 0.000 |

C9H15N (±0.02 eV)

| isomer | ΔH relative to the lowest isomer listed (eV) |
| --- | --- |
| CN(C)C=C=CC1CCC1 | 1.752 |
| C=CCC=C=CCN(C)C | 1.691 |
| C#CC[C@H](N)CC1CCC1 | 1.351 |
| CN(C)/C=C/C=C/C1CC1 | 1.031 |
| N=C(CC1CCC1)C1CC1 | 0.783 |
| NC/C=C/C=C/C1CCC1 | 0.732 |
| C=CCCC(=N)C1CCC1 | 0.551 |
| CC(C)/C=C/C=C/C=C/N | 0.000 |

C6H5F5O (±0.01 eV)

| isomer | ΔH relative to the lowest isomer listed (eV) |
| --- | --- |
| FC(F)/C=C\C=C\OC(F)(F)F | 0.136 |
| FC(F)/C=C\C=C/OC(F)(F)F | 0.093 |
| FC(F)/C=C/C=C/OC(F)(F)F | 0.014 |
| FC(F)/C=C/C=C\OC(F)(F)F | 0.000 |